Calculated enthalpies of isomers (isolated molecules, 298.15 K)

C9H7Cl2NO (±0.2 kcal/mol):

isomer,ΔH relative to the lowest isomer listed (kcal/mol)
O=C1N[C@H](c2ccc(Cl)cc2)[C@H]1Cl,0.0
O=C1N[C@H](c2ccc(Cl)cc2)[C@@H]1Cl,0.7

C12H14F2 (±0.6 kcal/mol):

isomer,ΔH relative to the lowest isomer listed (kcal/mol)
FC(F)[C@H]1CC[C@@H](c2ccccc2)C1,0.0
Fc1ccc([C@@H]2CC[C@@H](F)CC2)cc1,0.1
FC[C@H]1CC[C@@H](c2ccc(F)cc2)C1,8.4

C12H11F3O2 (±0.3 kcal/mol):

isomer,ΔH relative to the lowest isomer listed (kcal/mol)
C=C(CO/C=C/C(F)(F)F)Oc1ccccc1,0.0
C=C(CO/C=C\C(F)(F)F)Oc1ccccc1,2.3

C9H11NO2S (±0.6 kcal/mol):

isomer,ΔH relative to the lowest isomer listed (kcal/mol)
CC(=O)CC(=O)NCc1cccs1,0.0
CCOC(=O)c1ccc(SC)cn1,4.3
CC(=O)CN(C=O)Cc1cccs1,9.3
O=C(CS)C[C@H](O)c1ccncc1,12.5
C=C[C@H](N)OC(=O)Cc1cccs1,16.1
CS(=O)(=O)c1cnccc1C1CC1,37.5